Computed positions (Å) and forces (kJ/mol/Å, ±0.9), one bond to hydrogen stretched or pressed. Atoms in the order of the SMILES, hydrogens last

molecule,bond,relaxed length (Å),length (Å),"force on H, away from its neighbour (kJ/mol/Å)",energy above the relaxed shape (kJ/mol)
NC(=O)[C@H](CC=O)CC1CCC1,C9–H21,1.089,1.002,363.8,14.8

NC(=O)[C@H](CC=O)CC1CCC1:

27
positions, forces
N -0.358 -2.596 1.259 -0.8 -0.6 0.3
C -0.271 -1.270 1.547 -0.4 1.7 2.3
O -0.890 -0.747 2.456 -0.3 -1.0 -2.2
C 0.647 -0.462 0.634 0.2 -1.3 -1.5
C 1.976 -0.229 1.347 -0.4 0.3 -0.1
C 2.873 -1.431 1.403 0.3 -2.2 0.3
O 2.630 -2.495 0.880 0.3 1.8 0.5
C -0.022 0.860 0.272 7.9 6.9 -5.0
C -1.286 0.677 -0.550 226.3 198.9 -169.8
C -1.855 2.016 -1.077 2.7 1.7 -4.9
C -1.149 1.753 -2.427 -1.0 1.0 -1.4
C -1.017 0.269 -2.021 4.2 1.7 -1.3
H -0.831 -3.169 1.937 0.6 0.7 -0.3
H 0.389 -3.012 0.730 0.2 -0.4 -0.1
H 0.840 -1.036 -0.273 0.1 0.0 -0.2
H 1.814 0.131 2.368 0.1 -0.4 0.3
H 2.547 0.559 0.845 -0.3 0.2 -0.2
H 3.820 -1.293 1.954 -0.4 0.4 -0.2
H -0.261 1.395 1.193 -0.8 -0.4 0.0
H 0.693 1.471 -0.289 0.0 -1.0 1.9
H -1.933 0.102 -0.046 -237.0 -209.1 180.2
H -1.580 2.916 -0.529 0.7 1.2 0.6
H -2.939 1.982 -1.178 -0.2 -0.8 1.0
H -1.703 1.976 -3.335 0.1 0.6 -0.1
H -0.180 2.247 -2.481 -0.2 -0.1 0.0
H -0.072 -0.230 -2.237 -0.8 0.9 -0.4
H -1.828 -0.334 -2.426 -1.2 -0.7 0.1